Electron affinities of radicals (calculated, isolated molecules, 298.15 K, ±0.4 kcal/mol)

| radical | anion | electron affinity (kcal/mol) |
| --- | --- | --- |
| CCN[CH]C#N | CCN[CH-]C#N | 22.5 |
| CC[N]CC#N | CC[N-]CC#N | 35.7 |
| O=CC(=O)[CH]O | O=CC(=O)[CH-]O | 49.3 |
| [O]N=Cn1ccnc1 | [O-]N=Cn1ccnc1 | 53.0 |
| [O]CC(=O)C=O | O=CC(=O)C[O-] | 65.7 |